## Computed conformers (gas phase, atoms numbered as in the SMILES, hydrogens last, machine-learned potential, ±0.1 kcal/mol)

### CN[C@@H](Cl)C(=O)N(C#N)c1nccnn1

conformer: shape | ΔE (kcal/mol)
- 1: C1-N2-C3-Cl4 62°; N2-C3-C5-O6 -14°; C3-C5-N7-C8 169°; C5-N7-C10-N11 140° | 0.00
- 2: C1-N2-C3-Cl4 61°; N2-C3-C5-O6 -23°; C3-C5-N7-C8 -16°; C5-N7-C10-N11 -45° | 1.32
- 3: C1-N2-C3-Cl4 61°; N2-C3-C5-O6 -22°; C3-C5-N7-C8 -17°; C5-N7-C10-N11 135° | 1.74
- 4: C1-N2-C3-Cl4 61°; N2-C3-C5-O6 -29°; C3-C5-N7-C8 8°; C5-N7-C10-N11 52° | 1.83
- 5: C1-N2-C3-Cl4 61°; N2-C3-C5-O6 -28°; C3-C5-N7-C8 9°; C5-N7-C10-N11 -127° | 1.95

### C(=N/c1cccc2ccncc12)/[C@@H]1CCc2ncnnc2C1

- 1: C1-N2-C3-C4 -92°; N2-C1-C13-C14 -124° | 0.00
- 2: C1-N2-C3-C4 90°; N2-C1-C13-C14 -111° | 0.47
- 3: C1-N2-C3-C4 96°; N2-C1-C13-C14 -120° | 0.47
- 4: C1-N2-C3-C4 93°; N2-C1-C13-C14 -102° | 0.49
- 5: C1-N2-C3-C4 -81°; N2-C1-C13-C14 -78° | 1.08

### CP(C)C1[C@@H]2CCCC[C@@H]12

- 1: C1-P2-C4-C5 163° | 0.00
- 2: C1-P2-C4-C5 -152° | 2.43
- 3: C1-P2-C4-C5 -56° | 2.49

### CP(C)[C@H]1[C@@H]2CCCC[C@@H]21

- 1: C1-P2-C4-C5 -164° | 0.00
- 2: C1-P2-C4-C5 61° | 1.83
- 3: C1-P2-C4-C5 -165° | 3.53
- 4: C1-P2-C4-C5 -35° | 5.36